## Computed conformers of CC(=O)N(CO)[C@]1(C)CC[C@](CO)(CCCc2ccnc(O)n2)C1 (gas phase, atoms numbered as in the SMILES, hydrogens last, machine-learned potential, ±0.4 kJ/mol)

{"conformer": "1", "shape": "C1-C2-N4-C5 -9°; C2-N4-C5-O6 -86°; N4-C5-O6-H30 -174°; C2-N4-C7-C8 179°; C10-C11-C12-O13 -61°", "relative_energy_kj_per_mol": 0.00}
{"conformer": "2", "shape": "C1-C2-N4-C5 14°; C2-N4-C5-O6 75°; N4-C5-O6-H30 68°; C2-N4-C7-C8 -67°; C10-C11-C12-O13 57°", "relative_energy_kj_per_mol": 2.19}
{"conformer": "3", "shape": "C1-C2-N4-C5 -177°; C2-N4-C5-O6 67°; N4-C5-O6-H30 -70°; C2-N4-C7-C8 -68°; C10-C11-C12-O13 -58°; hydrogen bond O6-H···O3 2.17 Å", "relative_energy_kj_per_mol": 6.50}
{"conformer": "4", "shape": "C1-C2-N4-C5 168°; C2-N4-C5-O6 77°; N4-C5-O6-H30 -68°; C2-N4-C7-C8 93°; C10-C11-C12-O13 -64°; hydrogen bond O6-H···O3 2.24 Å", "relative_energy_kj_per_mol": 10.41}
{"conformer": "5", "shape": "C1-C2-N4-C5 16°; C2-N4-C5-O6 91°; N4-C5-O6-H30 -65°; C2-N4-C7-C8 -71°; C10-C11-C12-O13 -178°", "relative_energy_kj_per_mol": 12.30}